Calculated positions (Å) and forces (eV/Å, ±0.009), distorted molecules. Atoms in the order of the SMILES, hydrogens last

# C=CC[C@H](O)/C=C/c1ccc(F)cc1

Energy above the relaxed shape: 5.90 eV

27
positions, forces
C 0.99 -4.17 -2.50 3.46 -1.09 -2.33
C 1.15 -2.92 -2.84 -0.02 3.69 0.43
C 0.35 -1.80 -2.08 1.80 -0.71 -3.94
C 1.30 -1.09 -1.19 -3.50 2.95 1.01
O 1.67 -1.74 -0.10 2.97 -6.64 0.69
C 0.58 0.07 -0.61 -3.71 5.01 1.79
C 0.25 0.32 0.71 1.47 -1.19 0.20
C -0.50 1.42 1.46 -1.93 -1.95 -22.10
C -1.25 2.36 0.49 -0.84 0.56 9.93
C -2.05 3.31 1.23 1.36 -1.52 -6.91
C -1.85 3.46 2.51 2.52 -0.10 7.23
F -2.31 4.55 3.15 -1.35 0.92 -0.22
C -1.03 2.71 3.43 -0.53 -1.45 -5.97
C -0.30 1.59 2.59 1.21 3.83 23.01
H 1.72 -4.88 -2.91 -0.48 -0.10 0.00
H 0.36 -4.54 -1.81 -2.32 -0.84 2.10
H 1.99 -2.50 -3.51 -1.50 -1.11 0.98
H -0.02 -1.11 -2.86 0.25 0.09 0.24
H -0.51 -2.13 -1.61 -1.03 -0.84 1.19
H 2.10 -0.60 -1.62 2.52 0.58 -2.26
H 2.03 -2.66 -0.50 -1.04 2.75 1.89
H 0.13 0.96 -1.23 1.15 -2.17 0.19
H 0.70 -0.30 1.49 -0.12 -0.47 -0.52
H -1.33 2.26 -0.48 -0.20 -0.75 -4.60
H -2.62 4.00 0.59 -0.03 -0.05 0.80
H -1.13 2.86 4.49 0.54 -0.10 -0.02
H 0.24 0.96 3.44 -0.65 0.71 -2.82

# C/C(=C/CC#N)N(C)C

Energy above the relaxed shape: 1.50 eV

21
positions, forces
C -1.29 1.58 -0.58 0.01 0.00 0.00
C -0.62 0.26 -0.32 -0.02 -0.01 -0.01
C -0.70 -0.74 -1.21 0.01 -0.03 0.03
C -0.08 -2.09 -0.97 0.01 -0.03 0.01
C 1.14 -2.29 -1.76 -21.19 2.89 13.50
N 2.00 -2.40 -2.30 21.20 -2.88 -13.51
N 0.13 0.09 0.87 0.03 0.00 -0.01
C -0.37 0.83 2.02 0.00 0.01 0.02
C 1.56 0.36 0.67 -0.03 -0.01 0.00
H -1.74 1.59 -1.57 0.00 0.01 0.00
H -0.56 2.40 -0.52 -0.01 0.00 0.00
H -2.07 1.79 0.15 0.00 0.00 0.01
H -1.21 -0.58 -2.14 -0.01 0.01 -0.01
H -0.78 -2.89 -1.24 0.00 0.04 0.01
H 0.17 -2.19 0.08 -0.02 -0.01 -0.02
H -1.42 0.60 2.18 0.00 0.00 -0.01
H -0.25 1.92 1.93 0.00 0.00 0.00
H 0.18 0.51 2.90 -0.01 0.00 0.00
H 2.10 0.10 1.58 0.01 0.00 0.00
H 1.94 -0.25 -0.15 0.00 0.01 0.00
H 1.75 1.41 0.44 0.01 0.00 0.00